Geometry (computed, gas phase, Å, at the energy minimum)

41
C14H18BN3O4S
C 2.1678 -2.2462 -0.5513
H 2.3335 -1.1691 -0.5140
H -4.5097 3.0392 -1.7009
C -0.3982 -2.2248 -0.4931
C 1.1495 -0.5395 1.8243
H 3.5965 -2.9023 2.5837
C -3.3599 1.3287 -1.1271
H 1.2402 -0.0239 2.7824
C 1.6640 -1.9443 2.0220
H 1.7879 0.0050 1.1262
C -3.5382 2.6541 -1.4244
C -0.2983 -0.3879 1.3523
H -2.5380 -0.8425 1.9807
C -2.0516 0.9540 -0.7819
S -1.3903 -1.3030 2.4886
N -1.0503 1.8142 -0.7401
O -1.8461 -0.3311 -0.4958
N -2.5363 3.5535 -1.3933
H -0.5443 0.6679 1.4508
H 3.7585 -1.4011 1.5548
N 1.6982 -5.3337 1.0201
O -1.4090 5.9756 -1.6281
H -1.2663 -2.4738 -1.1018
H 0.8421 -3.6331 -1.5112
H 3.0093 -2.6678 -1.1034
C 3.1320 -2.2141 1.8951
C 1.9191 -4.1985 0.9617
C 0.8643 -2.5666 -1.2813
H 1.5789 5.3215 -0.8908
H -4.1594 0.6069 -1.1554
B -0.3147 5.2872 -1.2712
H 0.8576 -2.0378 -2.2367
H 1.1511 -2.5139 2.7859
C -1.3484 3.0778 -1.0542
C 2.1822 -2.7812 0.8638
O -0.2986 3.9028 -0.9983
H 0.1905 -0.1491 -0.7056
C -0.5080 -0.7497 -0.1198
H -2.1656 5.3671 -1.6661
H -0.4703 -2.8407 0.4031
O 0.8784 5.9201 -1.1495

Structure: N#C[C@@]12CCC[C@@H](Oc3ccnc(OB(O)O)n3)[C@@H](S)C[C@@H]1C2